**Electron affinities of radicals (calculated, isolated molecules, 298.15 K, ±0.02 eV)**

radical: anion | electron affinity (eV)
[CH2]C(=O)Nc1cnc(C=O)nc1: [CH2-]C(=O)Nc1cnc(C=O)nc1 | 2.639
CC(=O)[N]c1cnc(C=O)nc1: CC(=O)[N-]c1cnc(C=O)nc1 | 3.584